## Effects of one substituent, calculated (isolated molecules, 298.15 K, ±2 kJ/mol)

### Bond dissociation enthalpy

substituent	molecule	product	bond dissociation enthalpy (kJ/mol)
dimethylphosphoryl	CP(C)(=O)c1ccc(C2CC2)cc1	CP(C)(=O)c1c[c]c(C2CC2)cc1 + [H]	468.9
dimethylamino	CN(C)c1ccc(C2CC2)cc1	CN(C)c1c[c]c(C2CC2)cc1 + [H]	467.0
methoxy	(4-methoxyphenyl)cyclopropane, COc1ccc(C2CC2)cc1	COc1c[c]c(C2CC2)cc1 + [H]	468.5
carboxymethyl	O=C(O)Cc1ccc(C2CC2)cc1	O=C(O)Cc1c[c]c(C2CC2)cc1 + [H]	470.2
carbamoyl	NC(=O)c1ccc(C2CC2)cc1	NC(=O)c1c[c]c(C2CC2)cc1 + [H]	469.7
hydroxy	Oc1ccc(C2CC2)cc1	Oc1c[c]c(C2CC2)cc1 + [H]	469.0
tert-butyl	CC(C)(C)c1ccc(C2CC2)cc1	CC(C)(C)c1c[c]c(C2CC2)cc1 + [H]	470.4
propynyl	CC#Cc1ccc(C2CC2)cc1	CC#Cc1c[c]c(C2CC2)cc1 + [H]	469.0

### Hydration of the carbonyl group with O

substituent	molecule	product	reaction enthalpy (kJ/mol)
methyl	acetylacetone, CC(=O)CC(C)=O	CC(=O)CC(C)(O)O	-35.4
dimethylamino	CC(=O)CC(=O)N(C)C	CN(C)C(=O)CC(C)(O)O	-36.6
mercapto	CC(=O)CC(=O)S	CC(O)(O)CC(=O)S	-37.2
bromo	CC(=O)CC(=O)Br	CC(O)(O)CC(=O)Br	-36.4
nitro	CC(=O)CC(=O)[N+](=O)[O-]	CC(O)(O)CC(=O)[N+](=O)[O-]	-29.2
chloro	CC(=O)CC(=O)Cl	CC(O)(O)CC(=O)Cl	-36.7
hydroxy	CC(=O)CC(=O)O	CC(O)(O)CC(=O)O	-38.1
methylthio	CSC(=O)CC(C)=O	CSC(=O)CC(C)(O)O	-37.2

### Proton affinity

substituent	molecule	product	proton affinity (kJ/mol)
carbamoyl	CC(C)(C)N1CCN(C(N)=O)CC1	CC(C)(C)[NH+]1CCN(C(N)=O)CC1	981.5
cyano	CC(C)(C)N1CCN(C#N)CC1	CC(C)(C)[NH+]1CCN(C#N)CC1	940.9
vinyl	C=CN1CCN(C(C)(C)C)CC1	C=CN1CC[NH+](C(C)(C)C)CC1	979.5
ethyl	CCN1CCN(C(C)(C)C)CC1	CCN1CC[NH+](C(C)(C)C)CC1	994.0
tert-butyl	CC(C)(C)N1CCN(C(C)(C)C)CC1	CC(C)(C)N1CC[NH+](C(C)(C)C)CC1	1001.0
nitro	CC(C)(C)N1CCN([N+](=O)[O-])CC1	CC(C)(C)[NH+]1CCN([N+](=O)[O-])CC1	941.5
hydroxy	CC(C)(C)N1CCN(O)CC1	CC(C)(C)[NH+]1CCN(O)CC1	981.2
mercapto	CC(C)(C)N1CCN(S)CC1	CC(C)(C)[NH+]1CCN(S)CC1	973.2